**Calculated conformers (gas phase, atoms numbered as in the SMILES, hydrogens last, from a machine-learned potential, ±0.1 kcal/mol)**

c1cncc(CCC[C@H]2CN[C@H]3SCCC[C@H]3C2)c1

| conformer | shape | relative energy (kcal/mol) |
| --- | --- | --- |
| 1 | C4-C5-C6-C7 108°; C5-C6-C7-C8 -60°; C6-C7-C8-C9 -59°; C7-C8-C9-C10 179° | 0.00 |
| 2 | C4-C5-C6-C7 115°; C5-C6-C7-C8 -67°; C6-C7-C8-C9 76°; C7-C8-C9-C10 62° | 1.35 |
| 3 | C4-C5-C6-C7 72°; C5-C6-C7-C8 64°; C6-C7-C8-C9 -177°; C7-C8-C9-C10 -64° | 1.40 |
| 4 | C4-C5-C6-C7 -78°; C5-C6-C7-C8 -63°; C6-C7-C8-C9 -178°; C7-C8-C9-C10 -63° | 1.52 |
| 5 | C4-C5-C6-C7 -98°; C5-C6-C7-C8 -172°; C6-C7-C8-C9 -61°; C7-C8-C9-C10 -43° | 2.55 |

c1cncc(CCC[C@H]2CN[C@@H]3SCCC[C@H]3C2)c1

| conformer | shape | relative energy (kcal/mol) |
| --- | --- | --- |
| 1 | C4-C5-C6-C7 -109°; C5-C6-C7-C8 60°; C6-C7-C8-C9 59°; C7-C8-C9-C10 59°; C8 on C9 equatorial; S13 on C12 equatorial; C16 on C17 equatorial; N11 on C12 equatorial; C18 on C17 equatorial | 0.00 |
| 2 | C4-C5-C6-C7 -70°; C5-C6-C7-C8 -60°; C6-C7-C8-C9 -59°; C7-C8-C9-C10 -180°; C8 on C9 equatorial; S13 on C12 equatorial; C16 on C17 equatorial; N11 on C12 equatorial; C18 on C17 equatorial | 0.07 |
| 3 | C4-C5-C6-C7 64°; C5-C6-C7-C8 83°; C6-C7-C8-C9 -61°; C7-C8-C9-C10 -179°; C8 on C9 equatorial; S13 on C12 equatorial; C16 on C17 equatorial; N11 on C12 equatorial; C18 on C17 equatorial | 0.31 |
| 4 | C4-C5-C6-C7 -114°; C5-C6-C7-C8 57°; C6-C7-C8-C9 58°; C7-C8-C9-C10 58°; C8 on C9 equatorial; S13 on C12 equatorial; C16 on C17 equatorial; N11 on C12 equatorial; C18 on C17 equatorial | 0.78 |
| 5 | C4-C5-C6-C7 -76°; C5-C6-C7-C8 -63°; C6-C7-C8-C9 -176°; C7-C8-C9-C10 174°; C8 on C9 equatorial; S13 on C12 equatorial; C16 on C17 equatorial; N11 on C12 equatorial; C18 on C17 equatorial | 0.78 |